Computed conformers (gas phase, atoms numbered as in the SMILES, hydrogens last, from a machine-learned potential, ±0.1 kcal/mol)

**CC(=O)O[C@@H]1C[C@@H](Cl)CCC1=O**

{"conformer": "1", "shape": "C1-C2-O4-C5 -173°; C2-O4-C5-C6 -167°", "relative_energy_kcal_per_mol": 0.00}
{"conformer": "2", "shape": "C1-C2-O4-C5 171°; C2-O4-C5-C6 71°", "relative_energy_kcal_per_mol": 1.57}
{"conformer": "3", "shape": "C1-C2-O4-C5 -179°; C2-O4-C5-C6 -86°", "relative_energy_kcal_per_mol": 1.94}
{"conformer": "4", "shape": "C1-C2-O4-C5 -179°; C2-O4-C5-C6 -84°", "relative_energy_kcal_per_mol": 2.50}
{"conformer": "5", "shape": "C1-C2-O4-C5 177°; C2-O4-C5-C6 -180°", "relative_energy_kcal_per_mol": 3.00}

**CC(=O)O[C@@H]1C[C@H](Cl)CCC1=O**

{"conformer": "1", "shape": "C1-C2-O4-C5 -173°; C2-O4-C5-C6 -166°", "relative_energy_kcal_per_mol": 0.00}
{"conformer": "2", "shape": "C1-C2-O4-C5 -180°; C2-O4-C5-C6 -87°", "relative_energy_kcal_per_mol": 1.64}
{"conformer": "3", "shape": "C1-C2-O4-C5 174°; C2-O4-C5-C6 71°", "relative_energy_kcal_per_mol": 2.33}
{"conformer": "4", "shape": "C1-C2-O4-C5 177°; C2-O4-C5-C6 -75°", "relative_energy_kcal_per_mol": 2.72}
{"conformer": "5", "shape": "C1-C2-O4-C5 -171°; C2-O4-C5-C6 -162°", "relative_energy_kcal_per_mol": 4.13}